Bond strengths, computed (gas phase, 298.15 K, ±1.9 kJ/mol)

**C#CCC(N)CC**

| bond | radicals formed | bond dissociation enthalpy (kJ/mol) |
| --- | --- | --- |
| C-C | [C]#C + [CH2]C(N)CC | 529.6 |
| C-C | C#C[CH2] + CC[CH]N | 306.8 |
| C-N | C#CC[CH]CC + amino radical ([NH2]) | 367.5 |
| C-C | C#CC[CH]N + ethyl radical ([CH2]C) | 346.7 |
| C-C | C#CCC([CH2])N + methyl radical ([CH3]) | 376.7 |
| C-H | [C]#CCC(N)CC + hydrogen atom ([H]) | 556.7 |
| C-H | C#C[CH]C(N)CC + hydrogen atom ([H]) | 377.9 |
| C-H | C#CC[C](N)CC + hydrogen atom ([H]) | 385.9 |
| N-H | C#CCC([NH])CC + hydrogen atom ([H]) | 423.7 |
| C-H | C#CCC(N)[CH]C + hydrogen atom ([H]) | 416.2 |
| C-H | C#CCC(N)C[CH2] + hydrogen atom ([H]) | 423.2 |

**C#CCC(N)CC#C**

| bond | radicals formed | bond dissociation enthalpy (kJ/mol) |
| --- | --- | --- |
| C-C | [C]#C + C#CCC([CH2])N | 528.5 |
| C-C | C#C[CH2] + C#CC[CH]N | 307.1 |
| C-N | C#CC[CH]CC#C + amino radical ([NH2]) | 375.5 |
| C-H | [C]#CCC(N)CC#C + hydrogen atom ([H]) | 557.6 |
| C-H | C#C[CH]C(N)CC#C + hydrogen atom ([H]) | 379.5 |
| C-H | C#CC[C](N)CC#C + hydrogen atom ([H]) | 389.2 |
| N-H | C#CCC([NH])CC#C + hydrogen atom ([H]) | 423.3 |

**C#CCC(N)CC(=O)O**

| bond | radicals formed | bond dissociation enthalpy (kJ/mol) |
| --- | --- | --- |
| C-C | [C]#C + [CH2]C(N)CC(=O)O | 528.4 |
| C-C | C#C[CH2] + N[CH]CC(=O)O | 303.9 |
| C-N | C#CC[CH]CC(=O)O + amino radical ([NH2]) | 372.0 |
| C-C | C#CC[CH]N + [CH2]C(=O)O | 338.8 |
| C-C | C#CCC([CH2])N + O=[C]O | 394.8 |
| C-O | C#CCC(N)C[C]=O + hydroxyl radical ([OH]) | 460.2 |
| C-H | [C]#CCC(N)CC(=O)O + hydrogen atom ([H]) | 558.3 |
| C-H | C#C[CH]C(N)CC(=O)O + hydrogen atom ([H]) | 377.1 |
| C-H | C#CC[C](N)CC(=O)O + hydrogen atom ([H]) | 386.7 |
| N-H | C#CCC([NH])CC(=O)O + hydrogen atom ([H]) | 424.2 |
| C-H | C#CCC(N)[CH]C(=O)O + hydrogen atom ([H]) | 403.5 |
| O-H | C#CCC(N)CC([O])=O + hydrogen atom ([H]) | 461.9 |